**Calculated conformers (isolated molecules, atoms numbered as in the SMILES, hydrogens last, from a machine-learned potential, ±0.4 kJ/mol)**

C=C/N=C\C=C\c1ccc(C)cc1

conformer	shape	energy above the lowest (kJ/mol)
1	C1-C2-N3-C4 -180°; N3-C4-C5-C6 180°; C5-C6-C7-C8 174°	0.00
2	C1-C2-N3-C4 157°; N3-C4-C5-C6 -34°; C5-C6-C7-C8 174°	13.68
3	C1-C2-N3-C4 158°; N3-C4-C5-C6 -35°; C5-C6-C7-C8 169°	13.72
4	C1-C2-N3-C4 -155°; N3-C4-C5-C6 33°; C5-C6-C7-C8 10°	13.79

C=C/N=C/C=C/c1cccs1

conformer	shape	energy above the lowest (kJ/mol)
1	C1-C2-N3-C4 180°; N3-C4-C5-C6 180°; C5-C6-C7-C8 -179°	0.00
2	C1-C2-N3-C4 180°; N3-C4-C5-C6 180°; C5-C6-C7-C8 0°	3.90
3	C1-C2-N3-C4 -180°; N3-C4-C5-C6 1°; C5-C6-C7-C8 -180°	8.63
4	C1-C2-N3-C4 180°; N3-C4-C5-C6 -1°; C5-C6-C7-C8 0°	13.62

C=C/N=C/C=C\c1ccncc1

conformer	shape	energy above the lowest (kJ/mol)
1	C1-C2-N3-C4 180°; N3-C4-C5-C6 -176°; C5-C6-C7-C8 -139°	0.00
2	C1-C2-N3-C4 179°; N3-C4-C5-C6 179°; C5-C6-C7-C8 -91°	6.10

CC#C/C=C/C=N

conformer	shape	energy above the lowest (kJ/mol)
1	C4-C5-C6-N7 -180°	0.00
2	C4-C5-C6-N7 28°	12.10

CC#C/C=C\C=N

conformer	shape	energy above the lowest (kJ/mol)
1	C4-C5-C6-N7 -180°	0.00
2	C4-C5-C6-N7 180°	0.00
3	C4-C5-C6-N7 -180°	3.95
4	C4-C5-C6-N7 -3°	11.37
5	C4-C5-C6-N7 -4°	20.59

CC#C/C=C/C=N\C(C)(C)C

conformer	shape	energy above the lowest (kJ/mol)
1	C4-C5-C6-N7 -180°; C6-N7-C8-C9 -63°	0.00
2	C4-C5-C6-N7 -180°; C6-N7-C8-C9 63°	0.03
3	C4-C5-C6-N7 180°; C6-N7-C8-C9 -180°	0.03